Bond dissociation enthalpies (computed, gas phase, 298.15 K, some bonds left out, from a machine-learned potential, ±2 kJ/mol)

CC1(F)CCCCN1:

| bond | radicals formed | bond dissociation enthalpy (kJ/mol) |
| --- | --- | --- |
| C-F | C[C]1CCCCN1 + [F] (fluorine atom) | 486 |
| C-H | [CH2]C1(F)CCCCN1 + [H] (hydrogen atom) | 433 |
| C-H | CC1(F)[CH]CCCN1 + [H] (hydrogen atom) | 421 |
| C-H | CC1(F)CC[CH]CN1 + [H] (hydrogen atom) | 420 |
| N-H | CC1(F)CCCC[N]1 + [H] (hydrogen atom) | 419 |
| C-H | CC1(F)C[CH]CCN1 + [H] (hydrogen atom) | 417 |
| C-H | CC1(F)CCC[CH]N1 + [H] (hydrogen atom) | 392 |
| C-C | [CH3] (methyl radical) + F[C]1CCCCN1 | 382 |

CC1(F)CCNC1:

| bond | radicals formed | bond dissociation enthalpy (kJ/mol) |
| --- | --- | --- |
| C-F | C[C]1CCNC1 + [F] (fluorine atom) | 480 |
| C-H | [CH2]C1(F)CCNC1 + [H] (hydrogen atom) | 425 |
| C-H | CC1(F)[CH]CNC1 + [H] (hydrogen atom) | 417 |
| C-C | [CH3] (methyl radical) + F[C]1CCNC1 | 389 |
| N-H | CC1(F)CC[N]C1 + [H] (hydrogen atom) | 385 |
| C-H | CC1(F)C[CH]NC1 + [H] (hydrogen atom) | 384 |
| C-H | CC1(F)[CH]NCC1 + [H] (hydrogen atom) | 371 |

CC1(N(CC(=O)O)c2c(C(F)F)cnnc2S)CCOCC(F)C1:

| bond | radicals formed | bond dissociation enthalpy (kJ/mol) |
| --- | --- | --- |
| C-H | CC1(N(CC(=O)O)c2c(C(F)F)[c]nnc2S)CCOCC(F)C1 + [H] (hydrogen atom) | 461 |
| C-O | CC1(N(C[C]=O)c2c(C(F)F)cnnc2S)CCOCC(F)C1 + [OH] (hydroxyl radical) | 458 |
| C-F | CC1(N(CC(=O)O)c2c(C(F)F)cnnc2S)C[CH]COCC1 + [F] (fluorine atom) | 458 |
| C-F | CC1(N(CC(=O)O)c2c([CH]F)cnnc2S)CCOCC(F)C1 + [F] (fluorine atom) | 446 |
| C-C | CC1(N(CC(=O)O)c2[c]cnnc2S)CCOCC(F)C1 + F[CH]F | 435 |
| C-H | [CH2]C1(N(CC(=O)O)c2c(C(F)F)cnnc2S)CCOCC(F)C1 + [H] (hydrogen atom) | 423 |
| C-H | CC1(N(CC(=O)O)c2c(C(F)F)cnnc2S)[CH]COCC(F)C1 + [H] (hydrogen atom) | 419 |
| C-H | CC1(N(CC(=O)O)c2c(C(F)F)cnnc2S)CCO[CH]C(F)C1 + [H] (hydrogen atom) | 403 |
| C-H | CC1(N(CC(=O)O)c2c(C(F)F)cnnc2S)[CH]C(F)COCC1 + [H] (hydrogen atom) | 402 |
| C-H | CC1(N(CC(=O)O)c2c(C(F)F)cnnc2S)CCOC[C](F)C1 + [H] (hydrogen atom) | 402 |
| C-H | CC1(N(CC(=O)O)c2c([C](F)F)cnnc2S)CCOCC(F)C1 + [H] (hydrogen atom) | 399 |
| C-H | CC1(N(CC(=O)O)c2c(C(F)F)cnnc2S)C[CH]OCC(F)C1 + [H] (hydrogen atom) | 393 |
| C-N | CC1([N]CC(=O)O)CCOCC(F)C1 + FC(F)c1[c]c(S)nnc1 | 377 |
| S-H | CC1(N(CC(=O)O)c2c(C(F)F)cnnc2[S])CCOCC(F)C1 + [H] (hydrogen atom) | 371 |
| C-S | CC1(N(CC(=O)O)c2[c]nncc2C(F)F)CCOCC(F)C1 + [SH] (sulfanyl radical) | 346 |
| C-C | [CH2]N(c1c(C(F)F)cnnc1S)C1(C)CCOCC(F)C1 + O=[C]O | 345 |
| C-H | CC1(N([CH]C(=O)O)c2c(C(F)F)cnnc2S)CCOCC(F)C1 + [H] (hydrogen atom) | 339 |
| C-C | [CH3] (methyl radical) + O=C(O)CN([C]1CCOCC(F)C1)c1c(C(F)F)cnnc1S | 309 |
| C-N | CC1([N]c2c(C(F)F)cnnc2S)CCOCC(F)C1 + [CH2]C(=O)O | 294 |
| C-N | C[C]1CCOCC(F)C1 + O=C(O)C[N]c1c(C(F)F)cnnc1S | 279 |

CC1(N(CC(O)N(O)CN)c2cnc(F)nc2)CO1:

| bond | radicals formed | bond dissociation enthalpy (kJ/mol) |
| --- | --- | --- |
| C-F | CC1(N(CC(O)N(O)CN)c2cn[c]nc2)CO1 + [F] (fluorine atom) | 541 |
| O-H | CC1(N(CC([O])N(O)CN)c2cnc(F)nc2)CO1 + [H] (hydrogen atom) | 455 |
| C-H | CC1(N(CC(O)N(O)CN)c2[c]nc(F)nc2)CO1 + [H] (hydrogen atom) | 444 |
| C-H | CC1(N(CC(O)N(O)CN)c2cnc(F)nc2)[CH]O1 + [H] (hydrogen atom) | 442 |
| N-H | CC1(N(CC(O)N(O)C[NH])c2cnc(F)nc2)CO1 + [H] (hydrogen atom) | 427 |
| C-H | [CH2]C1(N(CC(O)N(O)CN)c2cnc(F)nc2)CO1 + [H] (hydrogen atom) | 420 |
| C-H | CC1(N([CH]C(O)N(O)CN)c2cnc(F)nc2)CO1 + [H] (hydrogen atom) | 412 |
| C-N | CC1([N]CC(O)N(O)CN)CO1 + Fc1nc[c]cn1 | 410 |
| C-O | CC1(N(C[CH]N(O)CN)c2cnc(F)nc2)CO1 + [OH] (hydroxyl radical) | 399 |
| C-C | [CH3] (methyl radical) + NCN(O)C(O)CN([C]1CO1)c1cnc(F)nc1 | 386 |
| C-H | CC1(N(CC(O)N(O)[CH]N)c2cnc(F)nc2)CO1 + [H] (hydrogen atom) | 384 |
| C-H | CC1(N(C[C](O)N(O)CN)c2cnc(F)nc2)CO1 + [H] (hydrogen atom) | 379 |
| C-N | [CH2]N(O)C(O)CN(c1cnc(F)nc1)C1(C)CO1 + [NH2] (amino radical) | 363 |
| C-N | C[C]1CO1 + NCN(O)C(O)C[N]c1cnc(F)nc1 | 332 |
| C-C | [CH2]N(c1cnc(F)nc1)C1(C)CO1 + NCN(O)[CH]O | 330 |
| O-H | CC1(N(CC(O)N([O])CN)c2cnc(F)nc2)CO1 + [H] (hydrogen atom) | 314 |
| C-N | CC1([N]c2cnc(F)nc2)CO1 + [CH2]C(O)N(O)CN | 308 |
| C-N | CC1(N(C[CH]O)c2cnc(F)nc2)CO1 + NC[N]O | 286 |
| C-N | CC1(N(CC(O)[N]O)c2cnc(F)nc2)CO1 + [CH2]N | 279 |
| N-O | CC1(N(CC(O)[N]CN)c2cnc(F)nc2)CO1 + [OH] (hydroxyl radical) | 270 |

CC1(N)CC(C(=O)c2ccnc(NCC(N)=O)c2)CS1:

| bond | radicals formed | bond dissociation enthalpy (kJ/mol) |
| --- | --- | --- |
| C-H | CC1(N)CC(C(=O)c2[c]cnc(NCC(N)=O)c2)CS1 + [H] (hydrogen atom) | 484 |
| N-H | CC1(N)CC(C(=O)c2ccnc(NCC([NH])=O)c2)CS1 + [H] (hydrogen atom) | 477 |
| C-H | CC1(N)CC(C(=O)c2[c]c(NCC(N)=O)ncc2)CS1 + [H] (hydrogen atom) | 467 |
| C-H | CC1(N)CC(C(=O)c2c[c]nc(NCC(N)=O)c2)CS1 + [H] (hydrogen atom) | 452 |
| C-N | CC1(N)CC(C(=O)c2c[c]ncc2)CS1 + [NH]CC(N)=O | 430 |
| C-H | [CH2]C1(N)CC(C(=O)c2ccnc(NCC(N)=O)c2)CS1 + [H] (hydrogen atom) | 424 |
| C-N | CC1(N)CC(C(=O)c2ccnc(NC[C]=O)c2)CS1 + [NH2] (amino radical) | 422 |
| C-H | CC1(N)[CH]C(C(=O)c2ccnc(NCC(N)=O)c2)CS1 + [H] (hydrogen atom) | 417 |
| N-H | CC1([NH])CC(C(=O)c2ccnc(NCC(N)=O)c2)CS1 + [H] (hydrogen atom) | 415 |
| C-C | CC1(N)CC([C]=O)CS1 + NC(=O)CNc1c[c]ccn1 | 410 |
| N-H | CC1(N)CC(C(=O)c2ccnc([N]CC(N)=O)c2)CS1 + [H] (hydrogen atom) | 391 |
| C-H | CC1(N)CC(C(=O)c2ccnc(NCC(N)=O)c2)[CH]S1 + [H] (hydrogen atom) | 381 |
| C-H | CC1(N)C[C](C(=O)c2ccnc(NCC(N)=O)c2)CS1 + [H] (hydrogen atom) | 373 |
| C-C | CC1(N)C[CH]CS1 + NC(=O)CNc1cc([C]=O)ccn1 | 349 |
| C-H | CC1(N)CC(C(=O)c2ccnc(N[CH]C(N)=O)c2)CS1 + [H] (hydrogen atom) | 348 |
| C-C | [CH3] (methyl radical) + N[C]1CC(C(=O)c2ccnc(NCC(N)=O)c2)CS1 | 346 |
| C-N | C[C]1CC(C(=O)c2ccnc(NCC(N)=O)c2)CS1 + [NH2] (amino radical) | 341 |
| C-C | [CH2]Nc1cc(C(=O)C2CSC(C)(N)C2)ccn1 + N[C]=O | 338 |
| C-N | CC1(N)CC(C(=O)c2ccnc([NH])c2)CS1 + [CH2]C(N)=O | 323 |

CC1(N)CC(NN)N1:

| bond | radicals formed | bond dissociation enthalpy (kJ/mol) |
| --- | --- | --- |
| C-H | CC1(N)[CH]C(NN)N1 + [H] (hydrogen atom) | 432 |
| C-H | [CH2]C1(N)CC(NN)N1 + [H] (hydrogen atom) | 426 |
| N-H | CC1([NH])CC(NN)N1 + [H] (hydrogen atom) | 425 |
| N-H | CC1(N)CC(NN)[N]1 + [H] (hydrogen atom) | 406 |
| C-H | CC1(N)C[C](NN)N1 + [H] (hydrogen atom) | 398 |
| C-N | C[C]1CC(NN)N1 + [NH2] (amino radical) | 364 |
| C-C | [CH3] (methyl radical) + NNC1C[C](N)N1 | 363 |
| N-H | CC1(N)CC(N[NH])N1 + [H] (hydrogen atom) | 345 |
| N-H | CC1(N)CC([N]N)N1 + [H] (hydrogen atom) | 336 |
| C-N | CC1(N)C[CH]N1 + [NH]N | 292 |
| N-N | CC1(N)CC([NH])N1 + [NH2] (amino radical) | 276 |

CC1(N)SCCC1Cl:

| bond | radicals formed | bond dissociation enthalpy (kJ/mol) |
| --- | --- | --- |
| C-H | [CH2]C1(N)SCCC1Cl + [H] (hydrogen atom) | 424 |
| N-H | CC1([NH])SCCC1Cl + [H] (hydrogen atom) | 413 |
| C-H | CC1(N)SC[CH]C1Cl + [H] (hydrogen atom) | 406 |
| C-H | CC1(N)SCC[C]1Cl + [H] (hydrogen atom) | 403 |
| C-H | CC1(N)S[CH]CC1Cl + [H] (hydrogen atom) | 383 |
| C-Cl | CC1(N)[CH]CCS1 + [Cl] (chlorine atom) | 350 |
| C-C | [CH3] (methyl radical) + N[C]1SCCC1Cl | 322 |
| C-N | C[C]1SCCC1Cl + [NH2] (amino radical) | 317 |

CC1(N=Cn2cnnc2)CC1S:

| bond | radicals formed | bond dissociation enthalpy (kJ/mol) |
| --- | --- | --- |
| C-H | CC1(N=Cn2[c]nnc2)CC1S + [H] (hydrogen atom) | 495 |
| C-H | CC1(N=Cn2cnnc2)[CH]C1S + [H] (hydrogen atom) | 450 |
| C-H | CC1(N=[C]n2cnnc2)CC1S + [H] (hydrogen atom) | 418 |
| C-H | [CH2]C1(N=Cn2cnnc2)CC1S + [H] (hydrogen atom) | 417 |
| C-H | CC1(N=Cn2cnnc2)C[C]1S + [H] (hydrogen atom) | 414 |
| C-N | [CH]=NC1(C)CC1S + C1=NN=C[N]1 | 380 |
| C-N | C[C]1CC1S + [N]=Cn1cnnc1 | 372 |
| C-C | [CH3] (methyl radical) + SC1C[C]1N=Cn1cnnc1 | 372 |
| S-H | CC1(N=Cn2cnnc2)CC1[S] + [H] (hydrogen atom) | 349 |
| C-S | CC1(N=Cn2cnnc2)[CH]C1 + [SH] (sulfanyl radical) | 348 |